Computed geometry and vibrations of CC(C)c1cccc(/C=C/CO)c1, C12H16O (isolated molecules, Å, at the energy minimum)

29
CC(C)c1cccc(/C=C/CO)c1 C12H16O
H 2.5141 -1.8206 1.6641
H 0.5371 0.4894 3.1905
C -0.0578 -0.0850 -0.0889
H -1.8988 0.7398 -4.7151
O 0.0283 0.6801 -5.2626
H 0.8825 0.9697 -4.9357
H 0.2923 2.8137 2.4194
H -0.7112 -3.2311 2.9510
H -0.6405 -0.3657 -2.7976
H 0.2587 -2.4366 0.8180
C -0.6870 0.7058 -2.9538
H -0.1807 3.2937 0.0420
C -0.4838 1.5626 -1.9461
H -1.0334 2.2439 -4.3862
C -0.9588 1.1533 -4.3521
H 1.8289 -1.4723 3.2506
H -1.7624 -2.0210 2.2036
C -0.2031 1.2315 -0.5444
C 0.3415 -1.8049 1.7059
C -0.0725 2.2703 0.3770
C -0.7880 -2.1825 2.6628
H -0.1531 -0.9075 -0.7864
C 0.2068 -0.3726 1.2439
H 1.7938 -3.1185 2.6253
C 0.1925 1.9996 1.7152
C 1.7024 -2.0686 2.3465
C 0.3310 0.6889 2.1472
H -0.5380 2.6253 -2.1651
H -0.7406 -1.5804 3.5709

Frequencies (harmonic, cm-1): 17, 31, 74, 96, 116, 132, 213, 232, 259, 274, 283, 317, 324, 346, 372, 450, 471, 515, 572, 618, 628, 710, 738, 799, 847, 877, 905, 923, 933, 946, 974, 979, 991, 998, 1015, 1057, 1070, 1111, 1128, 1141, 1175, 1188, 1201, 1208, 1263, 1308, 1312, 1335, 1350, 1351, 1364, 1385, 1402, 1422, 1422, 1481, 1493, 1497, 1509, 1513, 1514, 1524, 1629, 1653, 1704, 3022, 3032, 3034, 3035, 3094, 3105, 3110, 3116, 3119, 3132, 3163, 3172, 3175, 3180, 3199, 3835
Zero-point energy: 6.832 eV
Entropy at 298.15 K (vibrations below 60 cm^-1 counted as 60): 485.0 J/(mol K)
Rotational constants (GHz): 1.401, 0.349, 0.302